Calculated bond dissociation enthalpies of CC(=O)NC1CC(C(C)=O)CCC1=O (isolated molecules, 298.15 K, ±0.03 eV)

bond,radicals formed,bond dissociation enthalpy (eV)
N-H,CC(=O)[N]C1CC(C(C)=O)CCC1=O + [H],4.823
C-N,C[C]=O + CC(=O)C1CCC(=O)C([NH])C1,4.387
C-H,CC(=O)NC1[CH]C(C(C)=O)CCC1=O + [H],4.333
C-H,CC(=O)NC1CC(C(C)=O)[CH]CC1=O + [H],4.329
C-H,[CH2]C(=O)NC1CC(C(C)=O)CCC1=O + [H],4.267
C-H,[CH2]C(=O)C1CCC(=O)C(NC(C)=O)C1 + [H],4.209
C-N,CC([NH])=O + CC(=O)C1C[CH]C(=O)CC1,4.063
C-H,CC(=O)NC1CC(C(C)=O)C[CH]C1=O + [H],4.012
C-H,CC(=O)NC1C[C](C(C)=O)CCC1=O + [H],3.942
C-C,[CH3] + CC(=O)C1CCC(=O)C(N[C]=O)C1,3.900
C-C,CC(=O)NC1CC([C]=O)CCC1=O + [CH3],3.762
C-C,CC(=O)NC1C[CH]CCC1=O + C[C]=O,3.644
C-H,CC(=O)N[C]1CC(C(C)=O)CCC1=O + [H],3.623